Calculated acidities (isolated molecules, 298.15 K, ±0.02 eV)

CC(=O)NC=CCCN:

ion formed: atom, deprotonation enthalpy (eV)
CC(=O)[N-]C=CCCN: N, 15.288
[CH2-]C(=O)NC=CCCN: C, 16.104

CCC(=O)N(C)COC(C)=O:

[CH2-]C(=O)OCN(C)C(=O)CC: C, 15.704
C[CH-]C(=O)N(C)COC(C)=O: C, 15.977

COC(=O)C(O)C(=O)CO:

COC(=O)[C-](O)C(=O)CO: C, 14.397
COC(=O)C(O)C(=O)[CH-]O: C, 15.016
COC(=O)C([O-])C(=O)CO: O, 15.080

CC(=O)NCC(CN)OC(C)=O:

CC(=O)[N-]CC(CN)OC(C)=O: N, 15.322
[CH2-]C(=O)OC(CN)CNC(C)=O: C, 15.404
[CH2-]C(=O)NCC(CN)OC(C)=O: C, 15.990

OB(O)C=CCCl:

[O-]B(O)C=CCCl: O, 15.119

NNc1cn[nH]n1:

NNc1cn[n-]n1: N, 14.892
N[N-]c1cn[nH]n1: N, 15.783
[NH-]Nc1cn[nH]n1: N, 16.553

CC(C)CCS:

CC(C)CC[S-]: S, 15.312

NN=CC(F)(F)F:

[NH-]N=CC(F)(F)F: N, 15.354

N=C(N)Cc1cccs1:

N=C([NH-])Cc1cccs1: N, 15.642

C#Cc1cccc(C(F)(F)F)c1:

[C-]#Cc1cccc(C(F)(F)F)c1: C, 15.803